# Geometry (computed, gas phase, Å, at the energy minimum)

17
C7H9Br
H 1.770 -0.931 -1.188
C 0.685 -1.286 1.821
C -0.705 1.336 -0.285
H -0.183 -1.885 1.579
C -2.831 -0.265 -0.462
H 2.199 -0.008 1.146
H 1.005 -1.264 2.853
H -3.679 -0.900 -0.536
C -1.879 0.468 -0.371
H 0.202 0.680 -2.128
C 1.336 -0.606 0.878
Br 1.932 2.044 -1.036
C 0.937 -0.604 -0.565
H 0.114 -1.307 -0.714
H -0.413 1.455 0.758
H -0.950 2.323 -0.675
C 0.461 0.750 -1.075
SMILES: C#CC[C@@H](Br)CC=C